Vibrations (calculated, gas phase, harmonic):

CC[C@H]1C(=O)NC(=O)[C@@H]1[Si](C)(C)C, C9H17NO2Si

Vibrational wavenumbers, cm⁻¹: 33, 42, 101, 103, 126, 138, 148, 155, 162, 170, 185, 190, 214, 232, 250, 271, 314, 372, 424, 568, 590, 621, 633, 649, 678, 682, 699, 707, 726, 733, 770, 792, 822, 865, 870, 883, 886, 930, 966, 1008, 1081, 1084, 1134, 1152, 1199, 1246, 1282, 1291, 1293, 1296, 1300, 1349, 1367, 1374, 1381, 1421, 1456, 1458, 1460, 1468, 1471, 1476, 1497, 1508, 1511, 1783, 1827, 3026, 3028, 3029, 3031, 3038, 3045, 3065, 3086, 3107, 3109, 3111, 3112, 3113, 3115, 3122, 3128, 3626
Zero-point energy: 156.9 kcal/mol
Entropy at 298.15 K (vibrations below 60 cm^-1 counted as 60): 529.0 J/(mol K)
Rotational constants (GHz): 0.841, 0.603, 0.471

CC[C@H]1C(=O)NC(=O)[C@H]1c1ccc(F)cc1, C12H12FNO2

Vibrational wavenumbers, cm⁻¹: 33, 41, 60, 107, 124, 146, 175, 186, 231, 254, 314, 364, 394, 407, 423, 436, 493, 530, 573, 610, 640, 646, 652, 696, 721, 745, 797, 803, 831, 842, 851, 890, 925, 960, 975, 977, 1000, 1035, 1075, 1114, 1121, 1163, 1182, 1202, 1224, 1237, 1258, 1271, 1298, 1306, 1326, 1342, 1356, 1363, 1371, 1397, 1420, 1453, 1499, 1508, 1515, 1553, 1644, 1659, 1802, 1843, 3017, 3036, 3061, 3095, 3103, 3116, 3123, 3176, 3184, 3217, 3218, 3620
Zero-point energy: 139.2 kcal/mol
Entropy at 298.15 K (vibrations below 60 cm^-1 counted as 60): 493.5 J/(mol K)
Rotational constants (GHz): 0.840, 0.359, 0.318

CC[C@H]1C(=O)NC(=O)[C@@H]1c1ccc(F)cc1, C12H12FNO2

Vibrational wavenumbers, cm⁻¹: 20, 31, 59, 99, 120, 126, 156, 194, 236, 264, 304, 345, 372, 416, 422, 438, 513, 533, 566, 610, 629, 645, 666, 668, 726, 739, 789, 820, 828, 845, 879, 891, 930, 957, 974, 975, 1013, 1035, 1087, 1110, 1130, 1157, 1179, 1194, 1218, 1247, 1256, 1269, 1298, 1306, 1324, 1339, 1353, 1373, 1376, 1386, 1424, 1452, 1497, 1508, 1512, 1554, 1645, 1661, 1801, 1842, 3030, 3040, 3044, 3052, 3090, 3116, 3123, 3169, 3182, 3217, 3218, 3620
Zero-point energy: 139.0 kcal/mol
Entropy at 298.15 K (vibrations below 60 cm^-1 counted as 60): 497.0 J/(mol K)
Rotational constants (GHz): 0.924, 0.322, 0.281

CN(C)[C@H]1C(=O)NC(=O)[C@H]1B(O)O, C6H11BN2O4

Vibrational wavenumbers, cm⁻¹: 44, 82, 133, 148, 167, 184, 192, 248, 260, 283, 338, 374, 381, 414, 440, 481, 558, 576, 623, 648, 680, 711, 734, 775, 793, 842, 888, 908, 972, 1018, 1067, 1091, 1122, 1130, 1157, 1174, 1196, 1205, 1226, 1255, 1294, 1307, 1354, 1372, 1375, 1392, 1448, 1475, 1487, 1495, 1504, 1517, 1530, 1782, 1827, 2998, 3019, 3028, 3090, 3091, 3098, 3128, 3131, 3571, 3615, 3756
Zero-point energy: 120.4 kcal/mol
Entropy at 298.15 K (vibrations below 60 cm^-1 counted as 60): 454.5 J/(mol K)
Rotational constants (GHz): 1.083, 0.789, 0.514

CN(C)[C@H]1C(=O)NC(=O)[C@H]1CC#N, C8H11N3O2

Vibrational wavenumbers, cm⁻¹: 43, 58, 97, 123, 145, 175, 208, 233, 250, 286, 321, 358, 382, 387, 410, 465, 498, 607, 616, 634, 659, 733, 746, 828, 878, 919, 940, 972, 1018, 1069, 1089, 1124, 1159, 1181, 1195, 1204, 1249, 1256, 1288, 1312, 1334, 1354, 1368, 1391, 1402, 1449, 1468, 1478, 1492, 1506, 1515, 1530, 1800, 1842, 2302, 2972, 2998, 3050, 3078, 3086, 3092, 3114, 3125, 3132, 3139, 3616
Zero-point energy: 121.2 kcal/mol
Entropy at 298.15 K (vibrations below 60 cm^-1 counted as 60): 463.3 J/(mol K)
Rotational constants (GHz): 0.985, 0.781, 0.534

CN(C)[C@H]1C(=O)NC(=O)[C@@H]1CC#N, C8H11N3O2

Vibrational wavenumbers, cm⁻¹: 34, 62, 88, 105, 137, 164, 211, 221, 235, 248, 322, 358, 371, 374, 414, 490, 521, 596, 618, 634, 664, 687, 754, 822, 874, 914, 926, 990, 1054, 1070, 1089, 1122, 1150, 1180, 1195, 1200, 1245, 1257, 1310, 1329, 1333, 1351, 1371, 1380, 1413, 1447, 1470, 1476, 1490, 1504, 1518, 1532, 1804, 1845, 2299, 2996, 3008, 3039, 3071, 3078, 3087, 3090, 3124, 3126, 3128, 3612
Zero-point energy: 121.0 kcal/mol
Entropy at 298.15 K (vibrations below 60 cm^-1 counted as 60): 467.8 J/(mol K)
Rotational constants (GHz): 1.075, 0.679, 0.551